Electron affinities of radicals (computed, gas phase, 298.15 K, ±2 kJ/mol)

radical: anion; electron affinity (kJ/mol)
[CH2]C(=O)c1cc(C(F)(F)F)n[nH]1: [CH2-]C(=O)c1cc(C(F)(F)F)n[nH]1; 265.9
CC(=O)C1=CC(C(F)(F)F)=N[N]1: CC(=O)c1cc(C(F)(F)F)n[n-]1; 407.4